Acidities of N#Cc1ncc(O)cn1, calculated (isolated molecules, 298.15 K, ±0.5 kcal/mol)

ion formed: atom | deprotonation enthalpy (kcal/mol)
N#Cc1ncc([O-])cn1: O | 320.2